## Computed effects of one substituent (gas phase, 298.15 K, ±0.02 eV)

### Bond dissociation enthalpy

substituent	molecule	product	bond dissociation enthalpy (eV)
amino	CCc1cccc(C(=O)OCN)c1	CCc1cccc([C]=O)c1 + NC[O]	4.379
fluoro	CCc1cccc(C(=O)OCF)c1	CCc1cccc([C]=O)c1 + [O]CF	4.109
H	CCc1cccc(C(=O)OC)c1	CCc1cccc([C]=O)c1 + C[O]	4.354
bromo	CCc1cccc(C(=O)OCBr)c1	CCc1cccc([C]=O)c1 + [O]CBr	4.195
methylthio	CCc1cccc(C(=O)OCSC)c1	CCc1cccc([C]=O)c1 + CSC[O]	4.227
cyclopropyl	CCc1cccc(C(=O)OCC2CC2)c1	CCc1cccc([C]=O)c1 + [O]CC1CC1	4.338
tert-butyl	CCc1cccc(C(=O)OCC(C)(C)C)c1	CCc1cccc([C]=O)c1 + CC(C)(C)C[O]	4.333
isopropyl	CCc1cccc(C(=O)OCC(C)C)c1	CCc1cccc([C]=O)c1 + CC(C)C[O]	4.348

substituent	molecule	product	bond dissociation enthalpy (eV)
amino	CN(C)C(=O)C(N)=O	CN(C)[C]=O + N[C]=O	3.515
4-methoxyphenyl	COc1ccc(C(=O)C(=O)N(C)C)cc1	COc1ccc([C]=O)cc1 + CN(C)[C]=O	3.265
4-(trifluoromethyl)phenyl	CN(C)C(=O)C(=O)c1ccc(C(F)(F)F)cc1	CN(C)[C]=O + O=[C]c1ccc(C(F)(F)F)cc1	3.289
benzyl	CN(C)C(=O)C(=O)Cc1ccccc1	CN(C)[C]=O + O=[C]Cc1ccccc1	3.337
H	CN(C)C(=O)C=O	CN(C)[C]=O + [CH]=O	3.199
chloromethyl	CN(C)C(=O)C(=O)CCl	CN(C)[C]=O + O=[C]CCl	3.262
ethyl	CCC(=O)C(=O)N(C)C	CC[C]=O + CN(C)[C]=O	3.247

### Hydrogenation of the C=O bond with [H][H]

substituent	molecule	product	reaction enthalpy (eV)
propargyl	C#CCC(O)CC(=O)COC(C)=O	C#CCC(O)CC(O)COC(C)=O	-0.707
cyclobutyl	CC(=O)OCC(=O)CC(O)C1CCC1	CC(=O)OCC(O)CC(O)C1CCC1	-0.681
fluoro	CC(=O)OCC(=O)CC(O)F	CC(=O)OCC(O)CC(O)F	-0.672
H	CC(=O)OCC(=O)CCO	CC(=O)OCC(O)CCO	-0.658
hydroxymethyl	CC(=O)OCC(=O)CC(O)CO	CC(=O)OCC(O)CC(O)CO	-0.640
silyl	CC(=O)OCC(=O)CC(O)[SiH3]	CC(=O)OCC(O)CC(O)[SiH3]	-0.663